Computed isomers (gas phase, 298.15 K):

**C9H13NO (±2 kJ/mol)**

isomer	enthalpy above the lowest of these (kJ/mol)
COc1ccc([C@H](C)N)cc1	0
COc1ccccc1N(C)C	58
C=CCC[C@](O)(C#N)C(=C)C	105
NC(=O)C=C(C1CC1)C1CC1	121
CC#C/C=N\C(=O)CC(C)C	139

**C14H18O2 (±1.1 kJ/mol)**

isomer	enthalpy above the lowest of these (kJ/mol)
CC(=O)[C@H]1CCC[C@@H](Cc2ccccc2)O1	0
CC(=O)[C@H]1CCC[C@H](Cc2ccccc2)O1	7

**C4H2N6O2S (±2 kJ/mol)**

isomer	enthalpy above the lowest of these (kJ/mol)
O=C(Oc1nnsn1)c1nnc[nH]1	0
O=C(Oc1nnc[nH]1)c1nnsn1	18
O=C(Oc1ncns1)n1ncnn1	28
O=C(Nc1nnsn1)c1ncon1	35
O=C(Nc1cnsn1)c1nnno1	53
O=C(Oc1nnn[nH]1)c1csnn1	87
O=C(Nc1nnsn1)c1cnno1	92

**C14H18ClF4NO4 (±1.4 kJ/mol)**

isomer	enthalpy above the lowest of these (kJ/mol)
O=C(O)[C@H]1CC[C@]2(OC(F)(F)F)CC[C@@]3(Cl)CCN[C@H]3OC[C@@]12F	0
O=C(O)[C@H]1CC[C@@]2(OC(F)(F)F)CC[C@]3(Cl)CCN[C@H]3OC[C@]12F	5
O=C(O)[C@H]1CC[C@]2(OC(F)(F)F)CC[C@]3(Cl)CCN[C@@H]3OC[C@@]12F	10
O=C(O)[C@H]1CC[C@]2(OC(F)(F)F)CC[C@@]3(Cl)CCN[C@H]3OC[C@]12F	12

**C12H13FO2 (±1 kJ/mol)**

isomer	enthalpy above the lowest of these (kJ/mol)
O=C1[C@H](CF)CC[C@H]1Oc1ccccc1	0
O=C1[C@H](CF)CC[C@@H]1Oc1ccccc1	2

**C6H4F6O4 (±1.1 kJ/mol)**

isomer	enthalpy above the lowest of these (kJ/mol)
O=C(/C=C(\O)OC(F)(F)F)COC(F)(F)F	0
O=C(/C=C(/O)OC(F)(F)F)COC(F)(F)F	63

**C12H16N2O3 (±1.1 kJ/mol)**

isomer	enthalpy above the lowest of these (kJ/mol)
CO/C(COC(C)=O)=N/Cc1ccc(N)cc1	0
CO/C(COC(C)=O)=N\Cc1ccc(N)cc1	18

**C7H11NO3S2 (±1 kJ/mol)**

isomer	enthalpy above the lowest of these (kJ/mol)
CC(=O)[C@H]1S[C@H]([N+](=O)[O-])CC[C@@H]1S	0
CC(=O)[C@H]1S[C@H]([N+](=O)[O-])CC[C@H]1S	2
CC(=O)[C@H]1S[C@@H]([N+](=O)[O-])CC[C@H]1S	4
CC(=O)[C@H]1S[C@@H]([N+](=O)[O-])CC[C@@H]1S	4